Proton affinities, computed (isolated molecules, 298.15 K, from a machine-learned potential, ±2 kJ/mol)

CC(=O)Nc1nc(S(C)(=O)=O)co1:

ion formed: atom; proton affinity (kJ/mol)
CC(=O)Nc1[nH+]c(S(C)(=O)=O)co1: N; 902.7
CC(=[OH+])Nc1nc(S(C)(=O)=O)co1: O; 867.2
CC(=O)Nc1nc(S(C)(=O)=[OH+])co1: O; 820.3

Fc1ccc2ccc(F)nc2c1:

Fc1ccc2ccc(F)[nH+]c2c1: N; 896.4

COC(=O)c1cnc(C(=O)OC)nc1:

COC(=O)c1cnc(C(=O)OC)[nH+]c1: N; 911.0
COC(=O)c1cnc(C(=[OH+])OC)nc1: O; 870.6
COC(=O)c1cnc(C(=O)[OH+]C)nc1: O; 795.5
COC(=O)c1ncc(C(=[OH+])OC)cn1: O; 793.8
COC(=O)c1ncc(C(=O)[OH+]C)cn1: O; 704.8

CC(=O)C1CCN(C(C)=O)C1:

CC(=O)C1CCN(C(C)=[OH+])C1: O; 935.8

CC(C)CCCCS(C)(=O)=O:

CC(C)CCCCS(C)(=O)=[OH+]: O; 822.8

COC1CC(c2ccccc2)CCC1=O:

COC1CC(c2ccccc2)CCC1=[OH+]: O; 874.5
C[OH+]C1CC(c2ccccc2)CCC1=O: O; 859.0

COc1ccc(CC(N)(O)C#N)cc1:

COc1ccc(CC([NH3+])(O)C#N)cc1: N; 871.0
COc1ccc(CC(N)(O)C#[NH+])cc1: N; 815.9
C[OH+]c1ccc(CC(N)(O)C#N)cc1: O; 784.2

NC(=O)CC(=S)OCc1ccco1:

NC(=[OH+])CC(=S)OCc1ccco1: O; 885.4

COCNCBr:

COC[NH2+]CBr: N; 870.7
C[OH+]CNCBr: O; 843.2

CSc1cc2cccc(Cl)c2[nH]1:

C[SH+]c1cc2cccc(Cl)c2[nH]1: S; 820.9